**Calculated conformers (gas phase, atoms numbered as in the SMILES, hydrogens last, from a machine-learned potential, ±0.4 kJ/mol)**

**C=C[C@@H](S/C=C/C=O)P(C)C**

conformer  shape                                                                                        energy above the lowest (kJ/mol)
1          C1-C2-C3-S4 121°; C2-C3-S4-C5 -63°; C3-S4-C5-C6 -171°; C5-C6-C7-O8 179°; C2-C3-P9-C10 68°    0.00
2          C1-C2-C3-S4 129°; C2-C3-S4-C5 -55°; C3-S4-C5-C6 -178°; C5-C6-C7-O8 -180°; C2-C3-P9-C10 -43°  1.77
3          C1-C2-C3-S4 121°; C2-C3-S4-C5 66°; C3-S4-C5-C6 -171°; C5-C6-C7-O8 180°; C2-C3-P9-C10 167°    2.55
4          C1-C2-C3-S4 120°; C2-C3-S4-C5 -62°; C3-S4-C5-C6 -173°; C5-C6-C7-O8 180°; C2-C3-P9-C10 -175°  3.27
5          C1-C2-C3-S4 132°; C2-C3-S4-C5 -174°; C3-S4-C5-C6 178°; C5-C6-C7-O8 -180°; C2-C3-P9-C10 59°   4.56

**c1cc(C[C@@H]2C[C@@H]3[C@@H](O2)O[C@H]2CCN[C@H]32)ccn1**

conformer  shape                               energy above the lowest (kJ/mol)
1          C2-C3-C4-C5 78°; C3-C4-C5-C6 53°    0.00
2          C2-C3-C4-C5 107°; C3-C4-C5-C6 -71°  4.11
3          C2-C3-C4-C5 107°; C3-C4-C5-C6 -69°  4.14
4          C2-C3-C4-C5 99°; C3-C4-C5-C6 179°   5.61
5          C2-C3-C4-C5 98°; C3-C4-C5-C6 179°   7.98